Conformers (computed, isolated molecules, atoms numbered as in the SMILES, hydrogens last, machine-learned potential, ±0.4 kJ/mol):

**CP(C)c1nc2ccccc2cc1OC[C@H]1CS[C@@H]2CCC[C@@H]2C1**

conformer	shape	relative energy (kJ/mol)
1	C1-P2-C4-N5 -116°; C12-C13-O14-C15 -3°; C13-O14-C15-C16 81°; O14-C15-C16-C17 65°; C15 on C16 equatorial; C20 on C19 equatorial; C22 on C23 axial	0.00
2	C1-P2-C4-N5 -114°; C12-C13-O14-C15 -24°; C13-O14-C15-C16 -66°; O14-C15-C16-C17 -169°; C15 on C16 axial; C20 on C19 axial; C22 on C23 equatorial	1.88
3	C1-P2-C4-N5 13°; C12-C13-O14-C15 12°; C13-O14-C15-C16 75°; O14-C15-C16-C17 63°; C15 on C16 axial; C20 on C19 axial; C22 on C23 equatorial	3.41
4	C1-P2-C4-N5 -49°; C12-C13-O14-C15 -2°; C13-O14-C15-C16 -176°; O14-C15-C16-C17 62°; C15 on C16 axial; C20 on C19 axial; C22 on C23 equatorial	8.63
5	C1-P2-C4-N5 -113°; C12-C13-O14-C15 -5°; C13-O14-C15-C16 -176°; O14-C15-C16-C17 54°	8.69

**CP(C)c1nc2csnc2c2c1CCCC2**

conformer	shape	relative energy (kJ/mol)
1	C1-P2-C4-N5 5°	0.00
2	C1-P2-C4-N5 97°	1.38
3	C1-P2-C4-N5 -107°	13.94
4	C1-P2-C4-N5 108°	27.71

**CP(C)c1nc2nc(C#N)n(B(O)O)c2cc1C(F)F**

conformer	shape	relative energy (kJ/mol)
1	C1-P2-C4-N5 82°; C8-N11-B12-O13 180°; N11-B12-O13-H27 180°; N11-B12-O14-H28 0°; C16-C17-C18-F19 -106°; hydrogen bond O14-H···N10 2.27 Å	0.00
2	C1-P2-C4-N5 -83°; C8-N11-B12-O13 -180°; N11-B12-O13-H27 -180°; N11-B12-O14-H28 0°; C16-C17-C18-F19 -113°; hydrogen bond O14-H···N10 2.27 Å	13.17
3	C1-P2-C4-N5 -53°; C8-N11-B12-O13 0°; N11-B12-O13-H27 0°; N11-B12-O14-H28 180°; C16-C17-C18-F19 -120°; hydrogen bond O13-H···N10 2.26 Å	14.34
4	C1-P2-C4-N5 19°; C8-N11-B12-O13 1°; N11-B12-O13-H27 -179°; N11-B12-O14-H28 -180°; C16-C17-C18-F19 -12°	18.25

**CP(C)c1nc2nnncc2cc1CCO**

conformer	shape	relative energy (kJ/mol)
1	C1-P2-C4-N5 -3°; C12-C13-C14-C15 90°; C13-C14-C15-O16 -63°; C14-C15-O16-H29 77°	0.00
2	C1-P2-C4-N5 -39°; C12-C13-C14-C15 93°; C13-C14-C15-O16 -64°; C14-C15-O16-H29 175°	1.67
3	C1-P2-C4-N5 5°; C12-C13-C14-C15 -91°; C13-C14-C15-O16 -178°; C14-C15-O16-H29 75°	2.15
4	C1-P2-C4-N5 -107°; C12-C13-C14-C15 78°; C13-C14-C15-O16 -64°; C14-C15-O16-H29 81°	4.28
5	C1-P2-C4-N5 63°; C12-C13-C14-C15 -5°; C13-C14-C15-O16 64°; C14-C15-O16-H29 67°	7.33

**CP(C)c1nc[nH]c1CO[C@]1(C)CCC[C@@H]2CCC[C@@H]21**

conformer	shape	relative energy (kJ/mol)
1	C1-P2-C4-N5 -51°; N7-C8-C9-O10 -53°; C8-C9-O10-C11 -149°; C9-O10-C11-C12 -59°; O10 on C11 equatorial; C12 on C11 axial; C17 on C16 equatorial; C19 on C20 axial	0.00
2	C1-P2-C4-N5 54°; N7-C8-C9-O10 40°; C8-C9-O10-C11 -164°; C9-O10-C11-C12 -56°; O10 on C11 equatorial; C12 on C11 axial; C17 on C16 equatorial; C19 on C20 axial	1.27
3	C1-P2-C4-N5 -54°; N7-C8-C9-O10 -36°; C8-C9-O10-C11 -176°; C9-O10-C11-C12 66°; O10 on C11 axial; C12 on C11 equatorial; C17 on C16 axial; C19 on C20 equatorial	4.34
4	C1-P2-C4-N5 -47°; N7-C8-C9-O10 39°; C8-C9-O10-C11 -178°; C9-O10-C11-C12 67°; O10 on C11 equatorial; C12 on C11 axial; C17 on C16 equatorial; C19 on C20 axial	5.39
5	C1-P2-C4-N5 50°; N7-C8-C9-O10 22°; C8-C9-O10-C11 168°; C9-O10-C11-C12 54°; O10 on C11 equatorial; C12 on C11 axial; C17 on C16 equatorial; C19 on C20 axial	5.79

**CP(C)c1ncc(C(=O)N(C#N)c2nnns2)c(Cl)c1/C=N/O**

conformer	shape	relative energy (kJ/mol)
1	C1-P2-C4-N5 106°; C6-C7-C8-O9 -68°; C7-C8-N10-C11 -3°; C8-N10-C13-N14 -178°; C18-C20-C21-N22 -50°	0.00
2	C1-P2-C4-N5 29°; C6-C7-C8-O9 61°; C7-C8-N10-C11 5°; C8-N10-C13-N14 179°; C18-C20-C21-N22 139°	0.40
3	C1-P2-C4-N5 -6°; C6-C7-C8-O9 -52°; C7-C8-N10-C11 165°; C8-N10-C13-N14 -25°; C18-C20-C21-N22 47°	17.14